A relaxed molecule: calculated positions (Å); atoms in the order of the SMILES, hydrogens last

O1: at (1.096, 1.863, 2.022)
C2: at (0.800, 0.702, 1.939)
C3: at (1.646, -0.426, 2.402)
C4: at (2.823, -0.161, 2.952)
N5: at (3.681, -1.242, 3.421)
O6: at (4.740, -0.893, 3.924)
O7: at (3.301, -2.394, 3.288)
O8: at (-0.353, 0.232, 1.423)
C9: at (-1.227, 1.223, 0.871)
O10: at (-0.860, 1.564, -0.419)
C11: at (-1.182, 0.684, -1.428)
C12: at (-1.075, 1.197, -2.718)
C13: at (-1.380, 0.391, -3.803)
C14: at (-1.793, -0.925, -3.610)
C15: at (-1.888, -1.428, -2.321)
C16: at (-1.577, -0.632, -1.218)
H17: at (1.297, -1.441, 2.285)
H18: at (3.243, 0.820, 3.101)
H19: at (-2.216, 0.773, 0.906)
H20: at (-1.162, 2.130, 1.464)
H21: at (-0.761, 2.222, -2.845)
H22: at (-1.299, 0.793, -4.803)
H23: at (-2.034, -1.551, -4.457)
H24: at (-2.194, -2.451, -2.159)
H25: at (-1.625, -1.050, -0.224)

Bonds of each atom but hydrogen, with their lengths:
O1: C2 1.201
C2: O1 1.201, C3 1.484, O8 1.348
C3: C2 1.484, C4 1.326, H17 1.080
C4: C3 1.326, N5 1.458, H18 1.077
N5: C4 1.458, O6 1.223, O7 1.220
O6: N5 1.223
O7: N5 1.220
O8: C2 1.348, C9 1.432
C9: O8 1.432, O10 1.384, H19 1.087, H20 1.086
O10: C9 1.384, C11 1.377
C11: O10 1.377, C12 1.392, C16 1.390
C12: C11 1.392, C13 1.386, H21 1.080
C13: C12 1.386, C14 1.393, H22 1.081
C14: C13 1.393, C15 1.387, H23 1.080
C15: C14 1.387, C16 1.395, H24 1.080
C16: C11 1.390, C15 1.395, H25 1.079

Double bonds: O1=C2, C3=C4, N5=O6
Aromatic bonds: C11:C12, C11:C16, C12:C13, C13:C14, C14:C15, C15:C16

SMILES: O=C(/C=C/[N+](=O)[O-])OCOc1ccccc1